**Reaction enthalpies from bond strengths (computed, gas phase, 298.15 K, bond dissociation enthalpies in kcal/mol, ±0.7 kcal/mol)**

CCc1cccc(S(=O)(=O)NC[N+](=O)[O-])c1 + bromine (BrBr) → O=[N+]([O-])CNS(=O)(=O)c1cccc(Br)c1 + bromoethane (CCBr): ΔH -2.3 kcal/mol
  broken: C-C in CCc1cccc(S(=O)(=O)NC[N+](=O)[O-])c1 104.4, Br-Br in bromine (BrBr) 46.0
  formed: C-Br in O=[N+]([O-])CNS(=O)(=O)c1cccc(Br)c1 81.8, C-Br in bromoethane (CCBr) 70.9